# Bonds broken and formed, computed (gas phase, 298.15 K, bond dissociation enthalpies in kJ/mol, from a machine-learned potential, ±2 kJ/mol)

COc1nc(C(C)C)c[nH]1 + water (O) -> methyl hydroperoxide (COO) + CC(C)c1c[nH]cn1: ΔH 284.2 kJ/mol
  broken: O-C in COc1nc(C(C)C)c[nH]1 458.6, O-H in water (O) 496.4
  formed: O-O in methyl hydroperoxide (COO) 184.3, C-H in CC(C)c1c[nH]cn1 486.5